Conformers of CN([C@H]1CC[C@H]2CNCC[C@@H]2C1)[C@H]1CCCC[C@H]2CCNC[C@H]21, calculated (isolated molecules, atoms numbered as in the SMILES, hydrogens last, machine-learned potential, ±0.1 kcal/mol):

conformer: shape | energy above the lowest (kcal/mol)
- 1: C1-N2-C3-C4 78°; C1-N2-C13-C14 -29° | 0.00
- 2: C1-N2-C3-C4 -55°; C1-N2-C13-C14 -29° | 0.65
- 3: C1-N2-C3-C4 -164°; C1-N2-C13-C14 -28° | 1.27
- 4: C1-N2-C3-C4 -175°; C1-N2-C13-C14 153° | 2.25
- 5: C1-N2-C3-C4 76°; C1-N2-C13-C14 -32° | 5.36